Reaction enthalpies from bond strengths (calculated, isolated molecules, 298.15 K, bond dissociation enthalpies in kcal/mol, ±0.6 kcal/mol):

c1scc2c1CCC1CCCCC21 + chloromethane (CCl) -> methane (C) + Clc1scc2c1CCC1CCCCC21
Broken: H-C in c1scc2c1CCC1CCCCC21 117.3, C-Cl in chloromethane (CCl) 83.6
Formed: H-C in methane (C) 104.7, C-Cl in Clc1scc2c1CCC1CCCCC21 99.1
ΔH = 200.9 - 203.8 = -2.9 kcal/mol